## Computed deprotonation enthalpies (isolated molecules, 298.15 K, machine-learned potential, ±2 kJ/mol)

### NCCNC(=O)C(N)N

| ion formed | atom | deprotonation enthalpy (kJ/mol) |
| --- | --- | --- |
| NCC[N-]C(=O)C(N)N | N | 1469 |
| [NH-]C(N)C(=O)NCCN | N | 1553 |
| NCCNC(=O)[C-](N)N | C | 1568 |

### NCCNC(=O)C(N)[N+](=O)[O-]

| ion formed | atom | deprotonation enthalpy (kJ/mol) |
| --- | --- | --- |
| NCCNC(=O)[C-](N)[N+](=O)[O-] | C | 1385 |
| NCC[N-]C(=O)C(N)[N+](=O)[O-] | N | 1430 |

### NCCNC(=O)C(N)c1ccc(Cl)cc1

| ion formed | atom | deprotonation enthalpy (kJ/mol) |
| --- | --- | --- |
| NCC[N-]C(=O)C(N)c1ccc(Cl)cc1 | N | 1456 |
| NCCNC(=O)[C-](N)c1ccc(Cl)cc1 | C | 1474 |
| [NH-]C(C(=O)NCCN)c1ccc(Cl)cc1 | N | 1535 |
| [NH-]CCNC(=O)C(N)c1ccc(Cl)cc1 | N | 1581 |

### NCCNC(=O)C(N)c1ccccc1

| ion formed | atom | deprotonation enthalpy (kJ/mol) |
| --- | --- | --- |
| NCC[N-]C(=O)C(N)c1ccccc1 | N | 1467 |
| NCCNC(=O)[C-](N)c1ccccc1 | C | 1488 |
| [NH-]C(C(=O)NCCN)c1ccccc1 | N | 1562 |
| [NH-]CCNC(=O)C(N)c1ccccc1 | N | 1599 |

### NCNC(=O)C(N)Br

| ion formed | atom | deprotonation enthalpy (kJ/mol) |
| --- | --- | --- |
| NC[N-]C(=O)C(N)Br | N | 1443 |

### NCNC(=O)C(N)C(=O)O

| ion formed | atom | deprotonation enthalpy (kJ/mol) |
| --- | --- | --- |
| NCNC(=O)C(N)C(=O)[O-] | O | 1379 |
| NC[N-]C(=O)C(N)C(=O)O | N | 1414 |
| NCNC(=O)[C-](N)C(=O)O | C | 1418 |

### NCNC(=O)C(N)C(F)(F)F

| ion formed | atom | deprotonation enthalpy (kJ/mol) |
| --- | --- | --- |
| NC[N-]C(=O)C(N)C(F)(F)F | N | 1450 |
| NCNC(=O)[C-](N)C(F)(F)F | C | 1487 |
| [NH-]C(C(=O)NCN)C(F)(F)F | N | 1525 |
| [NH-]CNC(=O)C(N)C(F)(F)F | N | 1577 |

### NCNC(=O)C(N)C(N)=O

| ion formed | atom | deprotonation enthalpy (kJ/mol) |
| --- | --- | --- |
| NC[N-]C(=O)C(N)C(N)=O | N | 1451 |
| NCNC(=O)[C-](N)C(N)=O | C | 1456 |
| [NH-]C(=O)C(N)C(=O)NCN | N | 1476 |
| [NH-]CNC(=O)C(N)C(N)=O | N | 1593 |